Computed conformers (gas phase, atoms numbered as in the SMILES, hydrogens last, ±0.1 kcal/mol)

**FC(F)(F)[C@H]1C=CCC[C@H]1c1ccccc1**

conformer: shape | relative energy (kcal/mol)
- 1: F1-C2-C5-C6 47°; C9-C10-C11-C12 30° | 0.00
- 2: F1-C2-C5-C6 64°; C9-C10-C11-C12 77° | 0.24

**FC(F)(F)[C@H]1C=CCC[C@@H]1c1ccccc1**

- 1: F1-C2-C5-C6 53°; C9-C10-C11-C12 -94° | 0.00
- 2: F1-C2-C5-C6 175°; C9-C10-C11-C12 -62° | 0.14

**FC(F)(F)[C@H]1C=CCC[C@H]1c1cccs1**

- 1: F1-C2-C5-C6 65°; C9-C10-C11-C12 -118° | 0.00
- 2: F1-C2-C5-C6 164°; C9-C10-C11-C12 28° | 0.28

**FC(F)(F)[C@H]1CCC=C[C@@H]1Br**

- 1: F1-C2-C5-C6 54° | 0.00
- 2: F1-C2-C5-C6 -61° | 0.95

**FC(F)(F)O[C@H]1C=CCC[C@H]1Cc1ccccc1**

- 1: F1-C2-O5-C6 169°; C2-O5-C6-C7 72°; C10-C11-C12-C13 -180°; C11-C12-C13-C14 71° | 0.00
- 2: F1-C2-O5-C6 63°; C2-O5-C6-C7 101°; C10-C11-C12-C13 -65°; C11-C12-C13-C14 -74° | 0.03
- 3: F1-C2-O5-C6 63°; C2-O5-C6-C7 104°; C10-C11-C12-C13 -59°; C11-C12-C13-C14 -65° | 0.85

**FC(F)(F)O[C@H]1C=CCC[C@@H]1Cc1ccccc1**

- 1: F1-C2-O5-C6 -176°; C2-O5-C6-C7 100°; C10-C11-C12-C13 66°; C11-C12-C13-C14 -107° | 0.00
- 2: F1-C2-O5-C6 -62°; C2-O5-C6-C7 131°; C10-C11-C12-C13 175°; C11-C12-C13-C14 -68° | 0.79
- 3: F1-C2-O5-C6 67°; C2-O5-C6-C7 93°; C10-C11-C12-C13 -51°; C11-C12-C13-C14 90° | 0.80
- 4: F1-C2-O5-C6 -63°; C2-O5-C6-C7 134°; C10-C11-C12-C13 61°; C11-C12-C13-C14 69° | 0.86